# Conformers of FC#C[C@H]1CCCC[C@@H]2CCN[C@]2(C(F)F)N1 (calculated, gas phase, atoms numbered as in the SMILES, hydrogens last, machine-learned potential, ±0.4 kJ/mol)

| conformer | shape | ΔE (kJ/mol) |
| --- | --- | --- |
| 1 | N12-C13-C14-F15 168° | 0.0 |
| 2 | N12-C13-C14-F15 60° | 1.3 |
| 3 | N12-C13-C14-F15 55° | 3.4 |
| 4 | N12-C13-C14-F15 -176° | 5.9 |
| 5 | N12-C13-C14-F15 -53° | 11.5 |